Conformers (calculated, gas phase, atoms numbered as in the SMILES, hydrogens last, ±0.4 kJ/mol)

CC[C@@H]1COCC[C@H]1S[C@H]1Nc2ncsc2[C@@H]1F:

conformer: shape, energy above the lowest (kJ/mol)
- 1: C1-C2-C3-C4 -66°; C7-C8-S9-C10 -94°; C8-S9-C10-N11 -55°; C2 on C3 equatorial; S9 on C8 equatorial, 0.0
- 2: C1-C2-C3-C4 61°; C7-C8-S9-C10 -91°; C8-S9-C10-N11 -56°; C2 on C3 equatorial; S9 on C8 equatorial, 1.8
- 3: C1-C2-C3-C4 -63°; C7-C8-S9-C10 -78°; C8-S9-C10-N11 165°; C2 on C3 equatorial; S9 on C8 equatorial, 4.8
- 4: C1-C2-C3-C4 -60°; C7-C8-S9-C10 -61°; C8-S9-C10-N11 93°; C2 on C3 equatorial; S9 on C8 equatorial, 4.8
- 5: C1-C2-C3-C4 -67°; C7-C8-S9-C10 59°; C8-S9-C10-N11 146°; C2 on C3 equatorial; S9 on C8 equatorial, 6.2

C/C(=C\[SiH3])Cc1ccccc1:

- 1: C1-C2-C5-C6 63°; C2-C5-C6-C7 68°, 0.0
- 2: C1-C2-C5-C6 65°; C2-C5-C6-C7 62°, 0.1
- 3: C1-C2-C5-C6 -180°; C2-C5-C6-C7 89°, 0.3

N#Cc1cccc(Cc2ccc(Cl)cc2)c1:

- 1: C6-C7-C8-C9 -50°; C7-C8-C9-C10 -58°, 0.0
- 2: C6-C7-C8-C9 -66°; C7-C8-C9-C10 -67°, 0.3
- 3: C6-C7-C8-C9 132°; C7-C8-C9-C10 127°, 0.7
- 4: C6-C7-C8-C9 -75°; C7-C8-C9-C10 103°, 1.0
- 5: C6-C7-C8-C9 -166°; C7-C8-C9-C10 80°, 1.0

c1cc([C@@H]2[C@@H]3CCC[C@@H]32)ccn1:

- 1: C2-C3-C4-C5 128°, 0.0
- 2: C2-C3-C4-C5 129°, 14.6
- 3: C2-C3-C4-C5 38°, 20.8

C/N=C(/CC(C)C)c1ccc(C(F)(F)F)cc1:

- 1: N2-C3-C4-C5 115°; C3-C4-C5-C6 175°; N2-C3-C8-C9 -62°; C10-C11-C12-F13 167°, 0.0
- 2: N2-C3-C4-C5 115°; C3-C4-C5-C6 176°; N2-C3-C8-C9 117°; C10-C11-C12-F13 81°, 0.0
- 3: N2-C3-C4-C5 13°; C3-C4-C5-C6 68°; N2-C3-C8-C9 -114°; C10-C11-C12-F13 -33°, 3.0
- 4: N2-C3-C4-C5 56°; C3-C4-C5-C6 -175°; N2-C3-C8-C9 122°; C10-C11-C12-F13 83°, 6.5
- 5: N2-C3-C4-C5 -108°; C3-C4-C5-C6 -75°; N2-C3-C8-C9 58°; C10-C11-C12-F13 85°, 7.1

C/N=C(\CC(C)C)c1ccc(C(F)(F)F)cc1:

- 1: N2-C3-C4-C5 -111°; C3-C4-C5-C6 62°; N2-C3-C8-C9 17°; C10-C11-C12-F13 -31°, 0.0
- 2: N2-C3-C4-C5 112°; C3-C4-C5-C6 175°; N2-C3-C8-C9 161°; C10-C11-C12-F13 131°, 0.0
- 3: N2-C3-C4-C5 109°; C3-C4-C5-C6 172°; N2-C3-C8-C9 166°; C10-C11-C12-F13 32°, 0.1
- 4: N2-C3-C4-C5 73°; C3-C4-C5-C6 -175°; N2-C3-C8-C9 -166°; C10-C11-C12-F13 81°, 3.0
- 5: N2-C3-C4-C5 -76°; C3-C4-C5-C6 177°; N2-C3-C8-C9 28°; C10-C11-C12-F13 -12°, 3.2